# Proton affinities (computed, gas phase, 298.15 K, from a machine-learned potential, ±2 kJ/mol)

## C=Cc1cccnc1C(F)(F)F

ion formed: atom; proton affinity (kJ/mol)
C=Cc1ccc[nH+]c1C(F)(F)F: N; 905

## NC(=O)CC(O)C[N+](=O)[O-]

NC(=[OH+])CC(O)C[N+](=O)[O-]: O; 881

## CS(=O)C(C=O)C=C[SiH3]

CS(=[OH+])C(C=O)C=C[SiH3]: O; 893

## COC(=O)CSCS

COC(=[OH+])CSCS: O; 848
COC(=O)C[SH+]CS: S; 828
C[OH+]C(=O)CSCS: O; 775

## C=CC=C(C(=O)CC=C)C1CO1

C=CC=C(C(=[OH+])CC=C)C1CO1: O; 905

## CC(=O)C(N)(O)Cc1ccncc1

CC(=O)C(N)(O)Cc1cc[nH+]cc1: N; 953
CC(=O)C([NH3+])(O)Cc1ccncc1: N; 905

## CC(C)COc1csc(CN)c1C(N)=O

CC(C)COc1csc(C[NH3+])c1C(N)=O: N; 997
CC(C)COc1csc(CN)c1C(N)=[OH+]: O; 997

## O=[N+]([O-])c1ccc(C=CCS)cc1

O=[N+]([O-])c1ccc(C=CC[SH2+])cc1: S; 779

## O=C(Cl)C1CC1

[OH+]=C(Cl)C1CC1: O; 784

## CN=C(C)C#N

C[NH+]=C(C)C#N: N; 867

## NC(=O)CNC(=O)NCBr

NC(=O)CNC(=[OH+])NCBr: O; 929
NC(=[OH+])CNC(=O)NCBr: O; 923